**Calculated bond lengths and angles (isolated molecules, atoms numbered as in the SMILES, hydrogens last)**

CS[C@@]1([C@H](Cl)Oc2cnncn2)C[C@@H]([C@H](CO)S(N)(=O)=O)C1:

bond: length (Å)
C1-S2: 1.802
S2-C3: 1.800
C3-C4: 1.519
C4-Cl5: 1.782
C4-O6: 1.415
O6-C7: 1.344
C7:C8: 1.408
C8:N9: 1.314
N9:N10: 1.346
N10:C11: 1.318
C11:N12: 1.347
C3-C13: 1.556
C13-C14: 1.547
C14-C15: 1.517
C15-C16: 1.537
C16-O17: 1.409
C15-S18: 1.783
S18-N19: 1.640
S18=O20: 1.428
S18=O21: 1.436
C14-C22: 1.547
C22-C3: 1.548
N12:C7: 1.306
C1-H23: 1.089
C1-H24: 1.087
C1-H25: 1.088
C4-H26: 1.086
C8-H27: 1.081
C11-H28: 1.080
C13-H29: 1.089
C13-H30: 1.088
C14-H31: 1.086
C15-H32: 1.093
C16-H33: 1.089
C16-H34: 1.093
O17-H35: 0.963
N19-H36: 1.010
N19-H37: 1.010
C22-H38: 1.089
C22-H39: 1.087

angle: value (degrees)
C1-S2-C3: 100.5
S2-C3-C4: 111.8
S2-C3-C13: 115.8
S2-C3-C22: 112.2
C4-C3-C13: 112.1
C4-C3-C22: 114.1
C13-C3-C22: 89.2
C3-C4-Cl5: 112.2
C3-C4-O6: 107.7
Cl5-C4-O6: 108.5
C4-O6-C7: 117.6
O6-C7-C8: 116.8
O6-C7-N12: 121.7
C8-C7-N12: 121.5

CO[C@H]1CCCC[C@H]2CCOC[C@@]2(/C=C(\C)N)[C@@H]1OC:

bond: length (Å)
C1-O2: 1.409
O2-C3: 1.428
C3-C4: 1.524
C4-C5: 1.537
C5-C6: 1.528
C6-C7: 1.536
C7-C8: 1.535
C8-C9: 1.538
C9-C10: 1.515
C10-O11: 1.416
O11-C12: 1.410
C12-C13: 1.541
C13-C14: 1.514
C14=C15: 1.342
C15-C16: 1.503
C15-N17: 1.408
C13-C18: 1.547
C18-O19: 1.429
O19-C20: 1.413
C18-C3: 1.531
C13-C8: 1.561
C1-H21: 1.094
C1-H22: 1.087
C1-H23: 1.094
C3-H24: 1.096
C4-H25: 1.088
C4-H26: 1.093
C5-H27: 1.091
C5-H28: 1.094
C6-H29: 1.088
C6-H30: 1.093
C7-H31: 1.094
C7-H32: 1.093
C8-H33: 1.088
C9-H34: 1.092
C9-H35: 1.091
C10-H36: 1.088
C10-H37: 1.098
C12-H38: 1.083
C12-H39: 1.100
C14-H40: 1.089
C16-H41: 1.089
C16-H42: 1.088
C16-H43: 1.088
N17-H44: 1.008
N17-H45: 1.008
C18-H46: 1.091
C20-H47: 1.091
C20-H48: 1.088
C20-H49: 1.095

angle: value (degrees)
C1-O2-C3: 113.2
O2-C3-C4: 110.5
O2-C3-C18: 104.8
C4-C3-C18: 119.7
C3-C4-C5: 117.6
C4-C5-C6: 117.6
C5-C6-C7: 117.0
C6-C7-C8: 118.2
C7-C8-C9: 110.7
C7-C8-C13: 117.4
C9-C8-C13: 108.2
C8-C9-C10: 112.7
C9-C10-O11: 110.6
C10-O11-C12: 110.4

CO[C@H]1CCCC[C@@H]2CCOC[C@@]2(/C=C(/C)N)[C@@H]1OC:

bond: length (Å)
C1-O2: 1.410
O2-C3: 1.420
C3-C4: 1.529
C4-C5: 1.524
C5-C6: 1.535
C6-C7: 1.522
C7-C8: 1.525
C8-C9: 1.530
C9-C10: 1.510
C10-O11: 1.419
O11-C12: 1.417
C12-C13: 1.549
C13-C14: 1.516
C14=C15: 1.348
C15-C16: 1.503
C15-N17: 1.386
C13-C18: 1.585
C18-O19: 1.420
O19-C20: 1.413
C18-C3: 1.548
C13-C8: 1.557
C1-H21: 1.095
C1-H22: 1.087
C1-H23: 1.092
C3-H24: 1.100
C4-H25: 1.093
C4-H26: 1.090
C5-H27: 1.093
C5-H28: 1.091
C6-H29: 1.090
C6-H30: 1.091
C7-H31: 1.095
C7-H32: 1.093
C8-H33: 1.091
C9-H34: 1.094
C9-H35: 1.093
C10-H36: 1.088
C10-H37: 1.097
C12-H38: 1.094
C12-H39: 1.091
C14-H40: 1.081
C16-H41: 1.091
C16-H42: 1.093
C16-H43: 1.086
N17-H44: 1.005
N17-H45: 1.010
C18-H46: 1.097
C20-H47: 1.094
C20-H48: 1.092
C20-H49: 1.087

angle: value (degrees)
C1-O2-C3: 113.5
O2-C3-C4: 113.6
O2-C3-C18: 108.7
C4-C3-C18: 117.8
C3-C4-C5: 119.3
C4-C5-C6: 114.0
C5-C6-C7: 113.4
C6-C7-C8: 116.3
C7-C8-C9: 108.1
C7-C8-C13: 115.8
C9-C8-C13: 109.4
C8-C9-C10: 111.4
C9-C10-O11: 110.2
C10-O11-C12: 111.6

CO[C@H]1[C@@H](OC)CCCC[C@H]2CCOC[C@@]21/C=C(/C)N:

bond: length (Å)
C1-O2: 1.414
O2-C3: 1.415
C3-C4: 1.549
C4-O5: 1.433
O5-C6: 1.408
C4-C7: 1.536
C7-C8: 1.536
C8-C9: 1.535
C9-C10: 1.527
C10-C11: 1.533
C11-C12: 1.524
C12-C13: 1.516
C13-O14: 1.421
O14-C15: 1.420
C15-C16: 1.533
C16-C17: 1.513
C17=C18: 1.346
C18-C19: 1.502
C18-N20: 1.399
C16-C3: 1.562
C16-C11: 1.544
C1-H21: 1.090
C1-H22: 1.094
C1-H23: 1.087
C3-H24: 1.099
C4-H25: 1.097
C6-H26: 1.094
C6-H27: 1.095
C6-H28: 1.086
C7-H29: 1.090
C7-H30: 1.090
C8-H31: 1.093
C8-H32: 1.091
C9-H33: 1.092
C9-H34: 1.094
C10-H35: 1.093
C10-H36: 1.089
C11-H37: 1.095
C12-H38: 1.093
C12-H39: 1.092
C13-H40: 1.098
C13-H41: 1.088
C15-H42: 1.089
C15-H43: 1.098
C17-H44: 1.080
C19-H45: 1.086
C19-H46: 1.092
C19-H47: 1.092
N20-H48: 1.007
N20-H49: 1.011

angle: value (degrees)
C1-O2-C3: 113.9
O2-C3-C4: 110.9
O2-C3-C16: 110.2
C4-C3-C16: 115.8
C3-C4-O5: 108.7
C3-C4-C7: 116.1
O5-C4-C7: 106.1
C4-O5-C6: 113.1
C4-C7-C8: 116.8
C7-C8-C9: 116.8
C8-C9-C10: 114.6
C9-C10-C11: 112.6
C10-C11-C12: 114.0
C10-C11-C16: 113.6